# Electron affinities of radicals (calculated, isolated molecules, 298.15 K, from a machine-learned potential, ±0.02 eV)

radical: anion, electron affinity (eV)
- C[C](C)C=O: C[C-](C)C=O, 1.470
- O=NOC=CC[S]: O=NOC=CC[S-], 2.376
- [O]C(=O)C=Cc1ccncc1: O=C([O-])C=Cc1ccncc1, 3.767
- CC[CH]C(=O)C(=O)COc1ccccc1: CC[CH-]C(=O)C(=O)COc1ccccc1, 2.494
- CCCC(=O)C(=O)[CH]Oc1ccccc1: CCCC(=O)C(=O)[CH-]Oc1ccccc1, 2.312
- CC(=O)C=C([O])c1ccncc1: CC(=O)C=C([O-])c1ccncc1, 3.235